**Conformers (computed, isolated molecules, atoms numbered as in the SMILES, hydrogens last, machine-learned potential, ±0.4 kJ/mol)**

C=C[C@@](/C=C/c1nnns1)(CO)[C@H](NC1CCCCC1)OC

conformer: shape | energy above the lowest (kJ/mol)
1: C1-C2-C3-C4 139°; C2-C3-C4-C5 125°; C4-C5-C6-N7 -4°; C2-C3-C11-O12 58°; C3-C11-O12-H30 -51°; N14 on C15 axial; hydrogen bond N14-H···O12 2.10 Å | 0.0
2: C1-C2-C3-C4 -128°; C2-C3-C4-C5 22°; C4-C5-C6-N7 -175°; C2-C3-C11-O12 -180°; C3-C11-O12-H30 87°; N14 on C15 axial | 5.6
3: C1-C2-C3-C4 -22°; C2-C3-C4-C5 113°; C4-C5-C6-N7 -178°; C2-C3-C11-O12 -58°; C3-C11-O12-H30 49°; N14 on C15 axial | 6.0
4: C1-C2-C3-C4 -107°; C2-C3-C4-C5 -1°; C4-C5-C6-N7 16°; C2-C3-C11-O12 -74°; C3-C11-O12-H30 -179°; N14 on C15 axial | 12.2
5: C1-C2-C3-C4 -112°; C2-C3-C4-C5 126°; C4-C5-C6-N7 -8°; C2-C3-C11-O12 178°; C3-C11-O12-H30 -28°; hydrogen bond O12-H···O21 1.88 Å | 16.4

C=C[C@@](/C=C\c1nnns1)(CO)[C@@H](NC1CCCCC1)OC

1: C1-C2-C3-C4 50°; C2-C3-C4-C5 167°; C4-C5-C6-N7 40°; C2-C3-C11-O12 54°; C3-C11-O12-H30 44°; N14 on C15 axial; hydrogen bond O12-H···N14 1.92 Å | 0.0
2: C1-C2-C3-C4 -110°; C2-C3-C4-C5 40°; C4-C5-C6-N7 69°; C2-C3-C11-O12 67°; C3-C11-O12-H30 -64°; N14 on C15 equatorial | 12.7
3: C1-C2-C3-C4 -40°; C2-C3-C4-C5 -40°; C4-C5-C6-N7 174°; C2-C3-C11-O12 168°; C3-C11-O12-H30 171°; N14 on C15 equatorial | 15.9
4: C1-C2-C3-C4 149°; C2-C3-C4-C5 -20°; C4-C5-C6-N7 104°; C2-C3-C11-O12 63°; C3-C11-O12-H30 -59°; N14 on C15 axial | 16.4

CP(C)C[C@@H](CO)c1ccc(N)cc1

1: C1-P2-C4-C5 -165°; P2-C4-C5-C6 -177°; C4-C5-C6-O7 -175°; C5-C6-O7-H26 -55°; C4-C5-C8-C9 -55° | 0.0
2: C1-P2-C4-C5 -174°; P2-C4-C5-C6 169°; C4-C5-C6-O7 -59°; C5-C6-O7-H26 -67°; C4-C5-C8-C9 -63° | 1.1
3: C1-P2-C4-C5 176°; P2-C4-C5-C6 70°; C4-C5-C6-O7 -176°; C5-C6-O7-H26 -55°; C4-C5-C8-C9 -56° | 1.2
4: C1-P2-C4-C5 84°; P2-C4-C5-C6 164°; C4-C5-C6-O7 64°; C5-C6-O7-H26 68°; C4-C5-C8-C9 130° | 2.1
5: C1-P2-C4-C5 63°; P2-C4-C5-C6 168°; C4-C5-C6-O7 -177°; C5-C6-O7-H26 -54°; C4-C5-C8-C9 129° | 3.6

CN(C)C[C@@H](F)CF

1: C1-N2-C4-C5 155°; N2-C4-C5-F6 174°; C4-C5-C7-F8 -51° | 0.0
2: C1-N2-C4-C5 167°; N2-C4-C5-F6 81°; C4-C5-C7-F8 68° | 2.4
3: C1-N2-C4-C5 106°; N2-C4-C5-F6 176°; C4-C5-C7-F8 -53° | 3.8
4: C1-N2-C4-C5 79°; N2-C4-C5-F6 74°; C4-C5-C7-F8 70° | 6.4
5: C1-N2-C4-C5 -61°; N2-C4-C5-F6 78°; C4-C5-C7-F8 69° | 7.4

CC(=O)Nc1cccc(C(=O)NCOC(C)=O)c1

1: C1-C2-N4-C5 -178°; C2-N4-C5-C6 -1°; C8-C9-C10-O11 163°; C9-C10-N12-C13 -176°; C10-N12-C13-O14 89° | 0.0
2: C1-C2-N4-C5 -177°; C2-N4-C5-C6 -1°; C8-C9-C10-O11 162°; C9-C10-N12-C13 -174°; C10-N12-C13-O14 86° | 0.1
3: C1-C2-N4-C5 -176°; C2-N4-C5-C6 -1°; C8-C9-C10-O11 -21°; C9-C10-N12-C13 -173°; C10-N12-C13-O14 85° | 4.3
4: C1-C2-N4-C5 177°; C2-N4-C5-C6 1°; C8-C9-C10-O11 22°; C9-C10-N12-C13 174°; C10-N12-C13-O14 -87° | 4.3
5: C1-C2-N4-C5 176°; C2-N4-C5-C6 -166°; C8-C9-C10-O11 -17°; C9-C10-N12-C13 -175°; C10-N12-C13-O14 84° | 11.2

CS[C@@]12NCNC[C@@]1(OCO)[C@@H](NC(C)=O)N[C@@H](F)O2

1: C1-S2-C3-N4 61°; C7-C8-O9-C10 -68°; C8-O9-C10-O11 -89°; O9-C10-O11-H32 76°; C8-C12-N13-C14 -91°; hydrogen bond O11-H···N4 2.12 Å | 0.0
2: C1-S2-C3-N4 103°; C7-C8-O9-C10 39°; C8-O9-C10-O11 71°; O9-C10-O11-H32 -78°; C8-C12-N13-C14 -85°; hydrogen bond O11-H···O16 2.00 Å | 2.6
3: C1-S2-C3-N4 119°; C7-C8-O9-C10 41°; C8-O9-C10-O11 -94°; O9-C10-O11-H32 38°; C8-C12-N13-C14 -161°; hydrogen bond O11-H···N6 1.90 Å | 7.0
4: C1-S2-C3-N4 87°; C7-C8-O9-C10 -69°; C8-O9-C10-O11 -89°; O9-C10-O11-H32 78°; C8-C12-N13-C14 -147°; hydrogen bond O11-H···N4 2.16 Å | 16.8
5: C1-S2-C3-N4 67°; C7-C8-O9-C10 45°; C8-O9-C10-O11 160°; O9-C10-O11-H32 -54°; C8-C12-N13-C14 -91° | 20.6